Vibrations, computed (isolated molecules, harmonic)

CN(N)c1ccn[nH]1, C4H8N4

Vibrational wavenumbers, cm⁻¹: 73, 176, 225, 264, 336, 388, 401, 510, 543, 621, 678, 704, 751, 886, 903, 932, 1010, 1055, 1070, 1111, 1148, 1176, 1224, 1275, 1319, 1345, 1379, 1446, 1457, 1500, 1505, 1539, 1615, 1683, 2984, 3102, 3146, 3251, 3281, 3408, 3567, 3695
Zero-point energy: 83.9 kcal/mol
Entropy at 298.15 K (vibrations below 60 cm^-1 counted as 60): 354.3 J/(mol K)
Rotational constants (GHz): 4.749, 1.643, 1.254

CN(N)c1ncnc(CS[C@H]2c3nncnc3NC[C@H]2F)n1, C11H14FN9S

Vibrational wavenumbers, cm⁻¹: 25, 34, 56, 70, 81, 88, 101, 122, 123, 141, 152, 178, 190, 205, 214, 238, 265, 299, 328, 377, 393, 393, 409, 425, 433, 507, 515, 540, 563, 569, 598, 616, 625, 636, 705, 741, 752, 792, 815, 821, 825, 896, 918, 926, 960, 979, 989, 1004, 1019, 1042, 1054, 1068, 1099, 1111, 1161, 1168, 1184, 1189, 1206, 1226, 1228, 1240, 1252, 1269, 1292, 1314, 1323, 1331, 1337, 1354, 1382, 1384, 1413, 1420, 1426, 1441, 1452, 1456, 1498, 1506, 1513, 1533, 1567, 1586, 1601, 1624, 1628, 1702, 3044, 3047, 3060, 3064, 3091, 3112, 3115, 3119, 3173, 3183, 3192, 3465, 3536, 3631
Zero-point energy: 173.1 kcal/mol
Entropy at 298.15 K (vibrations below 60 cm^-1 counted as 60): 610.3 J/(mol K)
Rotational constants (GHz): 0.451, 0.238, 0.209

CN(N[C@]1(C(F)F)CCSC1)C(C)(C)C, C10H20F2N2S

Vibrational wavenumbers, cm⁻¹: 38, 65, 89, 109, 125, 151, 168, 192, 208, 224, 253, 266, 287, 293, 308, 326, 358, 364, 380, 413, 440, 480, 495, 503, 543, 552, 587, 690, 709, 741, 752, 765, 815, 867, 874, 918, 933, 945, 960, 972, 1012, 1017, 1043, 1046, 1072, 1087, 1120, 1123, 1136, 1154, 1169, 1206, 1214, 1234, 1265, 1269, 1279, 1295, 1300, 1330, 1368, 1392, 1400, 1404, 1408, 1421, 1458, 1480, 1482, 1488, 1494, 1496, 1500, 1505, 1508, 1517, 1525, 1529, 1537, 2979, 3035, 3037, 3041, 3057, 3075, 3091, 3106, 3110, 3111, 3115, 3117, 3118, 3125, 3130, 3135, 3139, 3151, 3174, 3446
Zero-point energy: 189.8 kcal/mol
Entropy at 298.15 K (vibrations below 60 cm^-1 counted as 60): 527.7 J/(mol K)
Rotational constants (GHz): 0.689, 0.441, 0.326

CN(NC1(C=O)CCCCCC1)C(N)=O, C10H19N3O2

Vibrational wavenumbers, cm⁻¹: 49, 61, 79, 98, 120, 143, 151, 192, 197, 236, 252, 268, 277, 324, 341, 355, 416, 438, 447, 481, 495, 517, 524, 575, 625, 655, 763, 776, 780, 807, 829, 846, 869, 883, 913, 955, 972, 984, 1021, 1050, 1071, 1089, 1104, 1110, 1126, 1143, 1157, 1208, 1234, 1236, 1251, 1261, 1295, 1308, 1324, 1328, 1366, 1385, 1392, 1395, 1399, 1405, 1411, 1435, 1446, 1482, 1491, 1491, 1494, 1504, 1505, 1509, 1514, 1566, 1601, 1756, 1769, 2920, 3015, 3018, 3021, 3022, 3026, 3037, 3041, 3065, 3068, 3074, 3078, 3082, 3091, 3092, 3170, 3458, 3586, 3716
Zero-point energy: 187.1 kcal/mol
Entropy at 298.15 K (vibrations below 60 cm^-1 counted as 60): 515.3 J/(mol K)
Rotational constants (GHz): 0.811, 0.472, 0.377